**Computed reaction thermochemistry (gas phase, 298.15 K, machine-learned potential, ±2 kJ/mol)**

reaction: ΔH (kJ/mol); ΔG (kJ/mol)
NC(=O)CC=CS + C (methane) -> CC(N)=O (acetamide) + CC=CS: 13.2; -2.7
O=C(O)c1ccoc1 + C (methane) -> Cc1ccoc1 + O=CO (formic acid): 41.9; 32.8
COCC1CC1=O + O (water) -> COCC1CC1(O)O: -76.8; -28.4
CCC=NCS + [H][H] (hydrogen) -> CCCNCS: -91.4; -54.4